Bond lengths and angles, computed (isolated molecules, atoms numbered as in the SMILES, hydrogens last)

O=C(C[SiH3])OC(=O)C[N+](=O)[O-]

bond	length (Å)
O1=C2	1.197
C2-C3	1.482
C3-Si4	1.892
C2-O5	1.384
O5-C6	1.369
C6=O7	1.192
C6-C8	1.515
C8-N9	1.492
N9=O10	1.214
N9-O11	1.222

angle	value (degrees)
O1-C2-C3	127.1
O1-C2-O5	122.8
C3-C2-O5	110.0
C2-C3-Si4	112.2
C2-O5-C6	122.6
O5-C6-O7	118.7
O5-C6-C8	120.5
O7-C6-C8	120.8
C6-C8-N9	114.7
C8-N9-O10	116.2
C8-N9-O11	117.7
O10-N9-O11	126.0

C=C(/C=C\[SiH3])S(C)(=O)=O

bond	length (Å)
C1=C2	1.335
C2-C3	1.468
C3=C4	1.344
C4-Si5	1.864
C2-S6	1.774
S6-C7	1.765
S6=O8	1.434
S6=O9	1.432

angle	value (degrees)
C1-C2-C3	126.3
C1-C2-S6	117.7
C3-C2-S6	116.0
C2-C3-C4	124.3
C3-C4-Si5	127.2
C2-S6-C7	102.9
C2-S6-O8	107.2
C2-S6-O9	108.9
C7-S6-O8	107.9
C7-S6-O9	108.1
O8-S6-O9	120.5

CC(=O)CO/C=C\P(C)C

bond	length (Å)
C1-C2	1.500
C2=O3	1.210
C2-C4	1.525
C4-O5	1.415
O5-C6	1.365
C6=C7	1.334
C7-P8	1.814
P8-C9	1.839
P8-C10	1.837

angle	value (degrees)
C1-C2-O3	123.7
C1-C2-C4	117.6
O3-C2-C4	118.7
C2-C4-O5	113.7
C4-O5-C6	114.1
O5-C6-C7	121.1
C6-C7-P8	123.1
C7-P8-C9	100.5
C7-P8-C10	98.5
C9-P8-C10	99.4

CC(=O)OC[C@H](Br)CCO

bond	length (Å)
C1-C2	1.496
C2=O3	1.211
C2-O4	1.340
O4-C5	1.434
C5-C6	1.517
C6-Br7	1.960
C6-C8	1.521
C8-C9	1.528
C9-O10	1.413

angle	value (degrees)
C1-C2-O3	125.0
C1-C2-O4	111.5
O3-C2-O4	123.5
C2-O4-C5	115.0
O4-C5-C6	112.0
C5-C6-Br7	108.8
C5-C6-C8	112.3
Br7-C6-C8	111.2
C6-C8-C9	111.8
C8-C9-O10	114.4

C=CS(=O)(=O)CCC1CCC1

bond	length (Å)
C1=C2	1.328
C2-S3	1.759
S3=O4	1.434
S3=O5	1.435
S3-C6	1.774
C6-C7	1.520
C7-C8	1.514
C8-C9	1.547
C9-C10	1.545
C10-C11	1.544
C11-C8	1.545

angle	value (degrees)
C1-C2-S3	120.3
C2-S3-O4	107.2
C2-S3-O5	108.3
C2-S3-C6	103.6
O4-S3-O5	120.5
O4-S3-C6	107.7
O5-S3-C6	108.3
S3-C6-C7	113.9
C6-C7-C8	111.3
C7-C8-C9	118.8
C7-C8-C11	118.4
C9-C8-C11	88.1
C8-C9-C10	88.2
C9-C10-C11	88.2

O=[N+]([O-])[C@H]1CN[C@H]2SCNC[C@H]2[C@@H]1/C=N/c1cccnc1

bond	length (Å)
O1=N2	1.221
N2-O3	1.221
N2-C4	1.504
C4-C5	1.530
C5-N6	1.453
N6-C7	1.451
C7-S8	1.825
S8-C9	1.808
C9-N10	1.449
N10-C11	1.454
C11-C12	1.527
C12-C13	1.539
C13-C14	1.501
C14=N15	1.273
N15-C16	1.409
C16:C17	1.391
C17:C18	1.385
C18:C19	1.391
C19:N20	1.334
N20:C21	1.333
C13-C4	1.516
C21:C16	1.397
C12-C7	1.535

angle	value (degrees)
O1-N2-O3	125.1
O1-N2-C4	118.8
O3-N2-C4	116.0
N2-C4-C5	107.6
N2-C4-C13	111.4
C5-C4-C13	111.1
C4-C5-N6	112.2
C5-N6-C7	114.5
N6-C7-S8	106.5
N6-C7-C12	114.0
S8-C7-C12	112.2
C7-S8-C9	97.6
S8-C9-N10	111.8
C9-N10-C11	111.0